Conformers (computed, isolated molecules, atoms numbered as in the SMILES, hydrogens last, ±0.1 kcal/mol):

COC(=O)[C@H]1CCN[C@H](CNc2cnc(F)c(C(N)=O)n2)C1

conformer,shape,ΔE (kcal/mol)
1,C1-O2-C3-O4 -1°; O2-C3-C5-C6 49°; N8-C9-C10-N11 55°; C9-C10-N11-C12 -173°; C10-N11-C12-C13 -19°; C3 on C5 axial; C10 on C9 equatorial,0.00
2,C1-O2-C3-O4 0°; O2-C3-C5-C6 54°; N8-C9-C10-N11 -58°; C9-C10-N11-C12 -108°; C10-N11-C12-C13 21°; C3 on C5 axial; C10 on C9 equatorial,1.84
3,C1-O2-C3-O4 1°; O2-C3-C5-C6 -168°; N8-C9-C10-N11 -58°; C9-C10-N11-C12 -109°; C10-N11-C12-C13 21°; C3 on C5 axial; C10 on C9 equatorial,2.20
4,C1-O2-C3-O4 1°; O2-C3-C5-C6 85°; N8-C9-C10-N11 57°; C9-C10-N11-C12 -180°; C10-N11-C12-C13 168°,4.08
5,C1-O2-C3-O4 -1°; O2-C3-C5-C6 151°; N8-C9-C10-N11 -55°; C9-C10-N11-C12 177°; C10-N11-C12-C13 20°,5.03

O/N=C/c1cc(C(F)(F)F)ncc1C(F)(F)F

conformer,shape,ΔE (kcal/mol)
1,H18-O1-N2-C3 -180°; N2-C3-C4-C5 -1°; C5-C6-C7-F8 0°; C12-C13-C14-F15 -120°,0.00
2,H18-O1-N2-C3 -180°; N2-C3-C4-C5 1°; C5-C6-C7-F8 -59°; C12-C13-C14-F15 0°,0.87
3,H18-O1-N2-C3 180°; N2-C3-C4-C5 159°; C5-C6-C7-F8 1°; C12-C13-C14-F15 -109°,3.70

CCC[C@H](F)[S@](C)=O

conformer,shape,ΔE (kcal/mol)
1,C1-C2-C3-C4 178°; C2-C3-C4-F5 -174°; C3-C4-S6-C7 163°,0.00
2,C1-C2-C3-C4 180°; C2-C3-C4-F5 -62°; C3-C4-S6-C7 167°,0.02
3,C1-C2-C3-C4 179°; C2-C3-C4-F5 -72°; C3-C4-S6-C7 60°,0.12
4,C1-C2-C3-C4 -63°; C2-C3-C4-F5 -59°; C3-C4-S6-C7 167°,0.30
5,C1-C2-C3-C4 60°; C2-C3-C4-F5 -178°; C3-C4-S6-C7 163°,0.58

CCC[C@H](F)[S@@](C)=O

conformer,shape,ΔE (kcal/mol)
1,C1-C2-C3-C4 179°; C2-C3-C4-F5 -66°; C3-C4-S6-C7 -177°,0.00
2,C1-C2-C3-C4 -179°; C2-C3-C4-F5 56°; C3-C4-S6-C7 -173°,0.27
3,C1-C2-C3-C4 -65°; C2-C3-C4-F5 -64°; C3-C4-S6-C7 -178°,0.47
4,C1-C2-C3-C4 -180°; C2-C3-C4-F5 -163°; C3-C4-S6-C7 -178°,1.21
5,C1-C2-C3-C4 58°; C2-C3-C4-F5 -178°; C3-C4-S6-C7 174°,1.46

CCC(C)(C)C[N+](=O)[O-]

conformer,shape,ΔE (kcal/mol)
1,C1-C2-C3-C4 179°; C2-C3-C6-N7 -60°; C3-C6-N7-O8 -89°,0.00
2,C1-C2-C3-C4 -179°; C2-C3-C6-N7 174°; C3-C6-N7-O8 85°,0.57
3,C1-C2-C3-C4 61°; C2-C3-C6-N7 180°; C3-C6-N7-O8 -90°,0.58
4,C1-C2-C3-C4 -62°; C2-C3-C6-N7 61°; C3-C6-N7-O8 -93°,0.67
5,C1-C2-C3-C4 42°; C2-C3-C6-N7 56°; C3-C6-N7-O8 -100°,1.64

COCN(C)C(=O)CP(C)C

conformer,shape,ΔE (kcal/mol)
1,C1-O2-C3-N4 68°; O2-C3-N4-C5 66°; C3-N4-C6-O7 -1°; N4-C6-C8-P9 -88°; C6-C8-P9-C10 -174°,0.00
2,C1-O2-C3-N4 -70°; O2-C3-N4-C5 -68°; C3-N4-C6-O7 178°; N4-C6-C8-P9 80°; C6-C8-P9-C10 165°,0.81
3,C1-O2-C3-N4 -71°; O2-C3-N4-C5 -72°; C3-N4-C6-O7 -1°; N4-C6-C8-P9 -74°; C6-C8-P9-C10 -65°,0.98
4,C1-O2-C3-N4 -68°; O2-C3-N4-C5 -51°; C3-N4-C6-O7 -169°; N4-C6-C8-P9 -92°; C6-C8-P9-C10 -168°,1.47
5,C1-O2-C3-N4 68°; O2-C3-N4-C5 -107°; C3-N4-C6-O7 170°; N4-C6-C8-P9 -109°; C6-C8-P9-C10 -64°,1.54